Reaction enthalpies from bond strengths, computed (isolated molecules, 298.15 K, bond dissociation enthalpies in kcal/mol, ±0.6 kcal/mol)

C#Cc1cnc(NC(C)=O)nc1 + OO → C#CO + CC(=O)Nc1ncc(O)cn1
Broken: C-C in C#Cc1cnc(NC(C)=O)nc1 142.4, O-O in OO 50.1
Formed: C-O in C#CO 122.4, C-O in CC(=O)Nc1ncc(O)cn1 111.0
ΔH = 192.5 - 233.4 = -40.9 kcal/mol